Computed effects of one substituent (isolated molecules, 298.15 K, ±0.02 eV)

Bond dissociation enthalpy:

{"substituent": "carbamoyl", "molecule": "NC(=O)c1cnccc1C(=O)O", "product": "NC(=O)c1[c]nccc1C(=O)O + [H]", "bond_dissociation_enthalpy_ev": 4.535}
{"substituent": "tert-butyl", "molecule": "CC(C)(C)c1cnccc1C(=O)O", "product": "CC(C)(C)c1[c]nccc1C(=O)O + [H]", "bond_dissociation_enthalpy_ev": 4.555}
{"substituent": "methoxy", "molecule": "COc1cnccc1C(=O)O", "product": "COc1[c]nccc1C(=O)O + [H]", "bond_dissociation_enthalpy_ev": 4.563}
{"substituent": "acetyl", "molecule": "CC(=O)c1cnccc1C(=O)O", "product": "CC(=O)c1[c]nccc1C(=O)O + [H]", "bond_dissociation_enthalpy_ev": 4.576}
{"substituent": "dimethylamino", "molecule": "CN(C)c1cnccc1C(=O)O", "product": "CN(C)c1[c]nccc1C(=O)O + [H]", "bond_dissociation_enthalpy_ev": 4.578}
{"substituent": "cyclopropyl", "molecule": "O=C(O)c1ccncc1C1CC1", "product": "O=C(O)c1ccn[c]c1C1CC1 + [H]", "bond_dissociation_enthalpy_ev": 4.596}
{"substituent": "isopropyl", "molecule": "CC(C)c1cnccc1C(=O)O", "product": "CC(C)c1[c]nccc1C(=O)O + [H]", "bond_dissociation_enthalpy_ev": 4.597}
{"substituent": "amino", "molecule": "Nc1cnccc1C(=O)O", "product": "Nc1[c]nccc1C(=O)O + [H]", "bond_dissociation_enthalpy_ev": 4.600}
{"substituent": "vinyl", "molecule": "C=Cc1cnccc1C(=O)O", "product": "C=Cc1[c]nccc1C(=O)O + [H]", "bond_dissociation_enthalpy_ev": 4.624}
{"substituent": "aminomethyl", "molecule": "NCc1cnccc1C(=O)O", "product": "NCc1[c]nccc1C(=O)O + [H]", "bond_dissociation_enthalpy_ev": 4.639}
{"substituent": "formyl", "molecule": "O=Cc1cnccc1C(=O)O", "product": "O=Cc1[c]nccc1C(=O)O + [H]", "bond_dissociation_enthalpy_ev": 4.649}
{"substituent": "ethyl", "molecule": "CCc1cnccc1C(=O)O", "product": "CCc1[c]nccc1C(=O)O + [H]", "bond_dissociation_enthalpy_ev": 4.659}
{"substituent": "phenyl", "molecule": "O=C(O)c1ccncc1-c1ccccc1", "product": "O=C(O)c1ccn[c]c1-c1ccccc1 + [H]", "bond_dissociation_enthalpy_ev": 4.663}
{"substituent": "benzyl", "molecule": "O=C(O)c1ccncc1Cc1ccccc1", "product": "O=C(O)c1ccn[c]c1Cc1ccccc1 + [H]", "bond_dissociation_enthalpy_ev": 4.666}
{"substituent": "methyl", "molecule": "Cc1cnccc1C(=O)O", "product": "Cc1[c]nccc1C(=O)O + [H]", "bond_dissociation_enthalpy_ev": 4.667}
{"substituent": "methoxycarbonyl", "molecule": "COC(=O)c1cnccc1C(=O)O", "product": "COC(=O)c1[c]nccc1C(=O)O + [H]", "bond_dissociation_enthalpy_ev": 4.667}
{"substituent": "mercapto", "molecule": "O=C(O)c1ccncc1S", "product": "O=C(O)c1ccn[c]c1S + [H]", "bond_dissociation_enthalpy_ev": 4.669}
{"substituent": "acetamido", "molecule": "CC(=O)Nc1cnccc1C(=O)O", "product": "CC(=O)Nc1[c]nccc1C(=O)O + [H]", "bond_dissociation_enthalpy_ev": 4.674}
{"substituent": "H", "molecule": "O=C(O)c1ccncc1", "product": "O=C(O)c1c[c]ncc1 + [H]", "bond_dissociation_enthalpy_ev": 4.675}
{"substituent": "hydroxymethyl", "molecule": "O=C(O)c1ccncc1CO", "product": "O=C(O)c1ccn[c]c1CO + [H]", "bond_dissociation_enthalpy_ev": 4.687}
{"substituent": "hydroxy", "molecule": "O=C(O)c1ccncc1O", "product": "O=C(O)c1ccn[c]c1O + [H]", "bond_dissociation_enthalpy_ev": 4.691}
{"substituent": "fluoro", "molecule": "O=C(O)c1ccncc1F", "product": "O=C(O)c1ccn[c]c1F + [H]", "bond_dissociation_enthalpy_ev": 4.703}
{"substituent": "methylthio", "molecule": "CSc1cnccc1C(=O)O", "product": "CSc1[c]nccc1C(=O)O + [H]", "bond_dissociation_enthalpy_ev": 4.703}
{"substituent": "carboxy", "molecule": "O=C(O)c1ccncc1C(=O)O", "product": "O=C(O)c1[c]nccc1C(=O)O + [H]", "bond_dissociation_enthalpy_ev": 4.706}
{"substituent": "trifluoromethyl", "molecule": "O=C(O)c1ccncc1C(F)(F)F", "product": "O=C(O)c1ccn[c]c1C(F)(F)F + [H]", "bond_dissociation_enthalpy_ev": 4.711}
{"substituent": "acetoxy", "molecule": "CC(=O)Oc1cnccc1C(=O)O", "product": "CC(=O)Oc1[c]nccc1C(=O)O + [H]", "bond_dissociation_enthalpy_ev": 4.713}
{"substituent": "ethynyl", "molecule": "C#Cc1cnccc1C(=O)O", "product": "C#Cc1[c]nccc1C(=O)O + [H]", "bond_dissociation_enthalpy_ev": 4.721}
{"substituent": "bromo", "molecule": "O=C(O)c1ccncc1Br", "product": "O=C(O)c1ccn[c]c1Br + [H]", "bond_dissociation_enthalpy_ev": 4.723}
{"substituent": "chloro", "molecule": "O=C(O)c1ccncc1Cl", "product": "O=C(O)c1ccn[c]c1Cl + [H]", "bond_dissociation_enthalpy_ev": 4.725}
{"substituent": "cyano", "molecule": "N#Cc1cnccc1C(=O)O", "product": "N#Cc1[c]nccc1C(=O)O + [H]", "bond_dissociation_enthalpy_ev": 4.725}
{"substituent": "nitro", "molecule": "O=C(O)c1ccncc1[N+](=O)[O-]", "product": "O=C(O)c1ccn[c]c1[N+](=O)[O-] + [H]", "bond_dissociation_enthalpy_ev": 4.752}
{"substituent": "methylsulfonyl", "molecule": "CS(=O)(=O)c1cnccc1C(=O)O", "product": "CS(=O)(=O)c1[c]nccc1C(=O)O + [H]", "bond_dissociation_enthalpy_ev": 4.758}

{"substituent": "carbamoyl", "molecule": "C#CCNc1cccc(C(N)=O)c1", "product": "C#CCNc1[c]c(C(N)=O)ccc1 + [H]", "bond_dissociation_enthalpy_ev": 4.815}
{"substituent": "tert-butyl", "molecule": "C#CCNc1cccc(C(C)(C)C)c1", "product": "C#CCNc1[c]c(C(C)(C)C)ccc1 + [H]", "bond_dissociation_enthalpy_ev": 4.817}
{"substituent": "dimethylamino", "molecule": "C#CCNc1cccc(N(C)C)c1", "product": "C#CCNc1[c]c(N(C)C)ccc1 + [H]", "bond_dissociation_enthalpy_ev": 4.817}
{"substituent": "methylthio", "molecule": "C#CCNc1cccc(SC)c1", "product": "C#CCNc1[c]c(SC)ccc1 + [H]", "bond_dissociation_enthalpy_ev": 4.827}
{"substituent": "isopropyl", "molecule": "C#CCNc1cccc(C(C)C)c1", "product": "C#CCNc1[c]c(C(C)C)ccc1 + [H]", "bond_dissociation_enthalpy_ev": 4.834}
{"substituent": "cyclopropyl", "molecule": "C#CCNc1cccc(C2CC2)c1", "product": "C#CCNc1[c]c(C2CC2)ccc1 + [H]", "bond_dissociation_enthalpy_ev": 4.839}
{"substituent": "acetyl", "molecule": "C#CCNc1cccc(C(C)=O)c1", "product": "C#CCNc1[c]c(C(C)=O)ccc1 + [H]", "bond_dissociation_enthalpy_ev": 4.853}
{"substituent": "vinyl", "molecule": "C#CCNc1cccc(C=C)c1", "product": "C#CCNc1[c]c(C=C)ccc1 + [H]", "bond_dissociation_enthalpy_ev": 4.861}
{"substituent": "aminomethyl", "molecule": "C#CCNc1cccc(CN)c1", "product": "C#CCNc1[c]c(CN)ccc1 + [H]", "bond_dissociation_enthalpy_ev": 4.867}
{"substituent": "ethyl", "molecule": "C#CCNc1cccc(CC)c1", "product": "C#CCNc1[c]c(CC)ccc1 + [H]", "bond_dissociation_enthalpy_ev": 4.869}
{"substituent": "phenyl", "molecule": "C#CCNc1cccc(-c2ccccc2)c1", "product": "C#CCNc1[c]c(-c2ccccc2)ccc1 + [H]", "bond_dissociation_enthalpy_ev": 4.870}
{"substituent": "methyl", "molecule": "C#CCNc1cccc(C)c1", "product": "C#CCNc1[c]c(C)ccc1 + [H]", "bond_dissociation_enthalpy_ev": 4.871}
{"substituent": "acetamido", "molecule": "C#CCNc1cccc(NC(C)=O)c1", "product": "C#CCNc1[c]c(NC(C)=O)ccc1 + [H]", "bond_dissociation_enthalpy_ev": 4.875}
{"substituent": "H", "molecule": "C#CCNc1ccccc1", "product": "C#CCNc1[c]cccc1 + [H]", "bond_dissociation_enthalpy_ev": 4.876}
{"substituent": "benzyl", "molecule": "C#CCNc1cccc(Cc2ccccc2)c1", "product": "C#CCNc1[c]c(Cc2ccccc2)ccc1 + [H]", "bond_dissociation_enthalpy_ev": 4.882}
{"substituent": "methoxy", "molecule": "C#CCNc1cccc(OC)c1", "product": "C#CCNc1[c]c(OC)ccc1 + [H]", "bond_dissociation_enthalpy_ev": 4.882}
{"substituent": "acetoxy", "molecule": "C#CCNc1cccc(OC(C)=O)c1", "product": "C#CCNc1[c]c(OC(C)=O)ccc1 + [H]", "bond_dissociation_enthalpy_ev": 4.883}
{"substituent": "mercapto", "molecule": "C#CCNc1cccc(S)c1", "product": "C#CCNc1[c]c(S)ccc1 + [H]", "bond_dissociation_enthalpy_ev": 4.886}
{"substituent": "amino", "molecule": "C#CCNc1cccc(N)c1", "product": "C#CCNc1[c]c(N)ccc1 + [H]", "bond_dissociation_enthalpy_ev": 4.909}
{"substituent": "hydroxymethyl", "molecule": "C#CCNc1cccc(CO)c1", "product": "C#CCNc1[c]c(CO)ccc1 + [H]", "bond_dissociation_enthalpy_ev": 4.913}
{"substituent": "hydroxy", "molecule": "C#CCNc1cccc(O)c1", "product": "C#CCNc1[c]c(O)ccc1 + [H]", "bond_dissociation_enthalpy_ev": 4.924}
{"substituent": "methoxycarbonyl", "molecule": "C#CCNc1cccc(C(=O)OC)c1", "product": "C#CCNc1[c]c(C(=O)OC)ccc1 + [H]", "bond_dissociation_enthalpy_ev": 4.925}
{"substituent": "carboxy", "molecule": "C#CCNc1cccc(C(=O)O)c1", "product": "C#CCNc1[c]c(C(=O)O)ccc1 + [H]", "bond_dissociation_enthalpy_ev": 4.934}
{"substituent": "bromo", "molecule": "C#CCNc1cccc(Br)c1", "product": "C#CCNc1[c]c(Br)ccc1 + [H]", "bond_dissociation_enthalpy_ev": 4.935}
{"substituent": "ethynyl", "molecule": "C#CCNc1cccc(C#C)c1", "product": "C#CCNc1[c]c(C#C)ccc1 + [H]", "bond_dissociation_enthalpy_ev": 4.935}
{"substituent": "formyl", "molecule": "C#CCNc1cccc(C=O)c1", "product": "C#CCNc1[c]c(C=O)ccc1 + [H]", "bond_dissociation_enthalpy_ev": 4.935}
{"substituent": "trifluoromethyl", "molecule": "C#CCNc1cccc(C(F)(F)F)c1", "product": "C#CCNc1[c]c(C(F)(F)F)ccc1 + [H]", "bond_dissociation_enthalpy_ev": 4.944}
{"substituent": "methylsulfonyl", "molecule": "C#CCNc1cccc(S(C)(=O)=O)c1", "product": "C#CCNc1[c]c(S(C)(=O)=O)ccc1 + [H]", "bond_dissociation_enthalpy_ev": 4.949}
{"substituent": "chloro", "molecule": "C#CCNc1cccc(Cl)c1", "product": "C#CCNc1[c]c(Cl)ccc1 + [H]", "bond_dissociation_enthalpy_ev": 4.958}
{"substituent": "cyano", "molecule": "C#CCNc1cccc(C#N)c1", "product": "C#CCNc1[c]c(C#N)ccc1 + [H]", "bond_dissociation_enthalpy_ev": 4.964}
{"substituent": "fluoro", "molecule": "C#CCNc1cccc(F)c1", "product": "C#CCNc1[c]c(F)ccc1 + [H]", "bond_dissociation_enthalpy_ev": 4.999}
{"substituent": "nitro", "molecule": "C#CCNc1cccc([N+](=O)[O-])c1", "product": "C#CCNc1[c]c([N+](=O)[O-])ccc1 + [H]", "bond_dissociation_enthalpy_ev": 5.005}

Proton affinity:

{"substituent": "cyano", "molecule": "C=COC(C#N)C=C", "product": "C=C[OH+]C(C#N)C=C", "proton_affinity_ev": 7.614}
{"substituent": "nitro", "molecule": "C=COC(C=C)[N+](=O)[O-]", "product": "C=C[OH+]C(C=C)[N+](=O)[O-]", "proton_affinity_ev": 7.751}
{"substituent": "trifluoromethyl", "molecule": "C=COC(C=C)C(F)(F)F", "product": "C=C[OH+]C(C=C)C(F)(F)F", "proton_affinity_ev": 7.758}
{"substituent": "chloro", "molecule": "C=COC(Cl)C=C", "product": "C=C[OH+]C(Cl)C=C", "proton_affinity_ev": 7.804}
{"substituent": "bromo", "molecule": "C=COC(Br)C=C", "product": "C=C[OH+]C(Br)C=C", "proton_affinity_ev": 7.813}
{"substituent": "fluoro", "molecule": "C=COC(F)C=C", "product": "C=C[OH+]C(F)C=C", "proton_affinity_ev": 7.833}
{"substituent": "trifluoromethoxy", "molecule": "C=COC(C=C)OC(F)(F)F", "product": "C=C[OH+]C(C=C)OC(F)(F)F", "proton_affinity_ev": 7.923}
{"substituent": "difluoromethyl", "molecule": "C=COC(C=C)C(F)F", "product": "C=C[OH+]C(C=C)C(F)F", "proton_affinity_ev": 7.955}
{"substituent": "cyanomethyl", "molecule": "C=COC(C=C)CC#N", "product": "C=C[OH+]C(C=C)CC#N", "proton_affinity_ev": 8.058}
{"substituent": "methylsulfonyl", "molecule": "C=COC(C=C)S(C)(=O)=O", "product": "C=C[OH+]C(C=C)S(C)(=O)=O", "proton_affinity_ev": 8.077}
{"substituent": "4-nitrophenyl", "molecule": "C=COC(C=C)c1ccc([N+](=O)[O-])cc1", "product": "C=C[OH+]C(C=C)c1ccc([N+](=O)[O-])cc1", "proton_affinity_ev": 8.098}
{"substituent": "H", "molecule": "C=CCOC=C", "product": "C=CC[OH+]C=C", "proton_affinity_ev": 8.120}
{"substituent": "silyl", "molecule": "C=COC([SiH3])C=C", "product": "C=C[OH+]C([SiH3])C=C", "proton_affinity_ev": 8.182}
{"substituent": "ethynyl", "molecule": "C#CC(C=C)OC=C", "product": "C#CC(C=C)[OH+]C=C", "proton_affinity_ev": 8.187}
{"substituent": "4-pyridyl", "molecule": "C=COC(C=C)c1ccncc1", "product": "C=C[OH+]C(C=C)c1ccncc1", "proton_affinity_ev": 8.189}
{"substituent": "4-(trifluoromethyl)phenyl", "molecule": "C=COC(C=C)c1ccc(C(F)(F)F)cc1", "product": "C=C[OH+]C(C=C)c1ccc(C(F)(F)F)cc1", "proton_affinity_ev": 8.233}
{"substituent": "fluoromethyl", "molecule": "C=COC(C=C)CF", "product": "C=C[OH+]C(C=C)CF", "proton_affinity_ev": 8.238}
{"substituent": "formyl", "molecule": "C=COC(C=C)C=O", "product": "C=C[OH+]C(C=C)C=O", "proton_affinity_ev": 8.240}
{"substituent": "methyl", "molecule": "C=COC(C)C=C", "product": "C=C[OH+]C(C)C=C", "proton_affinity_ev": 8.310}
{"substituent": "carboxy", "molecule": "C=COC(C=C)C(=O)O", "product": "C=C[OH+]C(C=C)C(=O)O", "proton_affinity_ev": 8.326}
{"substituent": "ethyl", "molecule": "C=COC(C=C)CC", "product": "C=C[OH+]C(C=C)CC", "proton_affinity_ev": 8.346}
{"substituent": "isopropyl", "molecule": "C=COC(C=C)C(C)C", "product": "C=C[OH+]C(C=C)C(C)C", "proton_affinity_ev": 8.370}
{"substituent": "trimethylsilyl", "molecule": "C=COC(C=C)[Si](C)(C)C", "product": "C=C[OH+]C(C=C)[Si](C)(C)C", "proton_affinity_ev": 8.378}
{"substituent": "dimethylphosphino", "molecule": "C=COC(C=C)P(C)C", "product": "C=C[OH+]C(C=C)P(C)C", "proton_affinity_ev": 8.380}
{"substituent": "propynyl", "molecule": "C=COC(C#CC)C=C", "product": "C=C[OH+]C(C#CC)C=C", "proton_affinity_ev": 8.388}
{"substituent": "isopropenyl", "molecule": "C=COC(C=C)C(=C)C", "product": "C=C[OH+]C(C=C)C(=C)C", "proton_affinity_ev": 8.394}
{"substituent": "vinyl", "molecule": "C=COC(C=C)C=C", "product": "C=C[OH+]C(C=C)C=C", "proton_affinity_ev": 8.399}
{"substituent": "cyclobutyl", "molecule": "C=COC(C=C)C1CCC1", "product": "C=C[OH+]C(C=C)C1CCC1", "proton_affinity_ev": 8.425}
{"substituent": "tert-butyl", "molecule": "C=COC(C=C)C(C)(C)C", "product": "C=C[OH+]C(C=C)C(C)(C)C", "proton_affinity_ev": 8.445}
{"substituent": "propargyl", "molecule": "C#CCC(C=C)OC=C", "product": "C#CCC(C=C)[OH+]C=C", "proton_affinity_ev": 8.454}
{"substituent": "acetoxy", "molecule": "C=COC(C=C)OC(C)=O", "product": "C=C[OH+]C(C=C)OC(C)=O", "proton_affinity_ev": 8.483}
{"substituent": "phenyl", "molecule": "C=COC(C=C)c1ccccc1", "product": "C=C[OH+]C(C=C)c1ccccc1", "proton_affinity_ev": 8.491}
{"substituent": "methoxycarbonyl", "molecule": "C=COC(C=C)C(=O)OC", "product": "C=C[OH+]C(C=C)C(=O)OC", "proton_affinity_ev": 8.507}
{"substituent": "cyclopropyl", "molecule": "C=COC(C=C)C1CC1", "product": "C=C[OH+]C(C=C)C1CC1", "proton_affinity_ev": 8.517}
{"substituent": "hydroxymethyl", "molecule": "C=COC(C=C)CO", "product": "C=C[OH+]C(C=C)CO", "proton_affinity_ev": 8.525}
{"substituent": "allyl", "molecule": "C=CCC(C=C)OC=C", "product": "C=CCC(C=C)[OH+]C=C", "proton_affinity_ev": 8.551}
{"substituent": "benzyl", "molecule": "C=COC(C=C)Cc1ccccc1", "product": "C=C[OH+]C(C=C)Cc1ccccc1", "proton_affinity_ev": 8.675}
{"substituent": "methoxymethyl", "molecule": "C=COC(C=C)COC", "product": "C=C[OH+]C(C=C)COC", "proton_affinity_ev": 8.725}
{"substituent": "carboxymethyl", "molecule": "C=COC(C=C)CC(=O)O", "product": "C=C[OH+]C(C=C)CC(=O)O", "proton_affinity_ev": 8.844}
{"substituent": "2-hydroxyethyl", "molecule": "C=COC(C=C)CCO", "product": "C=C[OH+]C(C=C)CCO", "proton_affinity_ev": 8.964}